**Effects of one substituent, computed (gas phase, 298.15 K, machine-learned potential, ±0.5 kcal/mol)**

**Bond dissociation enthalpy**

substituent	molecule	product	bond dissociation enthalpy (kcal/mol)
methylthio	COCC(CC=O)SC	CO[CH]C(CC=O)SC + [H]	94.1
methoxy	COCC(CC=O)OC	CO[CH]C(CC=O)OC + [H]	94.2
4-methoxyphenyl	COCC(CC=O)c1ccc(OC)cc1	CO[CH]C(CC=O)c1ccc(OC)cc1 + [H]	94.8
4-nitrophenyl	COCC(CC=O)c1ccc([N+](=O)[O-])cc1	CO[CH]C(CC=O)c1ccc([N+](=O)[O-])cc1 + [H]	94.8
trimethylsilyl	COCC(CC=O)[Si](C)(C)C	CO[CH]C(CC=O)[Si](C)(C)C + [H]	94.9
H	COCCCC=O	CO[CH]CCC=O + [H]	95.4
allyl	C=CCC(CC=O)COC	C=CCC([CH]OC)CC=O + [H]	96.0

**Deprotonation enthalpy**

substituent	molecule	product	deprotonation enthalpy (kcal/mol)
nitro	O=[N+]([O-])NC(=S)NC1CC1	O=[N+]([O-])[N-]C(=S)NC1CC1	325.2
trifluoromethyl	FC(F)(F)NC(=S)NC1CC1	FC(F)(F)[N-]C(=S)NC1CC1	330.2
4-(trifluoromethyl)phenyl	FC(F)(F)c1ccc(NC(=S)NC2CC2)cc1	FC(F)(F)c1ccc([N-]C(=S)NC2CC2)cc1	331.0
oxiranyl	S=C(NC1CC1)NC1CO1	S=C([N-]C1CO1)NC1CC1	339.7
2-oxopropyl	CC(=O)CNC(=S)NC1CC1	CC(=O)C[N-]C(=S)NC1CC1	341.3
H	NC(=S)NC1CC1	[NH-]C(=S)NC1CC1	347.8

substituent	molecule	product	deprotonation enthalpy (kcal/mol)
cyano	N#CC(N)(O)CC=O	N#CC(N)(O)[CH-]C=O	337.5
trifluoromethoxy	NC(O)(CC=O)OC(F)(F)F	NC(O)([CH-]C=O)OC(F)(F)F	338.4
mercapto	NC(O)(S)CC=O	NC(O)(S)[CH-]C=O	342.4
propargyl	C#CCC(N)(O)CC=O	C#CCC(N)(O)[CH-]C=O	347.4
isopropyl	CC(C)C(N)(O)CC=O	CC(C)C(N)(O)[CH-]C=O	349.3
4-aminophenyl	Nc1ccc(C(N)(O)CC=O)cc1	Nc1ccc(C(N)(O)[CH-]C=O)cc1	349.5
H	NC(O)CC=O	NC(O)[CH-]C=O	352.3